Enthalpies of homolysis, computed (gas phase, 298.15 K, some bonds left out, machine-learned potential, ±0.6 kcal/mol):

COOCc1ccc([N+](=O)[O-])cc1:

bond	radicals formed	enthalpy of homolysis (kcal/mol)
C-H	COOCc1c[c]c([N+](=O)[O-])cc1 + hydrogen atom, [H]	115.5
C-H	COOCc1[c]cc([N+](=O)[O-])cc1 + hydrogen atom, [H]	113.9
C-N	COOCc1cc[c]cc1 + O=[N+][O-]	73.5
C-O	methyl radical, [CH3] + [O]OCc1ccc([N+](=O)[O-])cc1	68.6
C-O	CO[O] + [CH2]c1ccc([N+](=O)[O-])cc1	55.4
O-O	methoxy radical, C[O] + [O]Cc1ccc([N+](=O)[O-])cc1	38.9

CC(=O)OCNC(=O)C(N)C(C)C:

bond	radicals formed	enthalpy of homolysis (kcal/mol)
N-H	CC(=O)OC[N]C(=O)C(N)C(C)C + hydrogen atom, [H]	111.0
C-H	[CH2]C(C)C(N)C(=O)NCOC(C)=O + hydrogen atom, [H]	101.0
C-N	[CH2]OC(C)=O + CC(C)C(N)C([NH])=O	100.8
C-O	acetyl radical, C[C]=O + CC(C)C(N)C(=O)NC[O]	100.3
N-H	CC(=O)OCNC(=O)C([NH])C(C)C + hydrogen atom, [H]	100.3
C-N	CC(=O)OC[NH] + CC(C)C(N)[C]=O	99.9
C-H	[CH2]C(=O)OCNC(=O)C(N)C(C)C + hydrogen atom, [H]	98.5
C-H	CC(=O)O[CH]NC(=O)C(N)C(C)C + hydrogen atom, [H]	98.2
C-H	C[C](C)C(N)C(=O)NCOC(C)=O + hydrogen atom, [H]	96.5
C-C	methyl radical, [CH3] + CC(C)C(N)C(=O)NCO[C]=O	94.4
C-C	C[CH]C(N)C(=O)NCOC(C)=O + methyl radical, [CH3]	89.0
C-O	CC([O])=O + [CH2]NC(=O)C(N)C(C)C	85.1
C-H	CC(=O)OCNC(=O)[C](N)C(C)C + hydrogen atom, [H]	85.1
C-C	CC(=O)OCN[C]=O + CC(C)[CH]N	83.6
C-N	CC(=O)OCNC(=O)[CH]C(C)C + amino radical, [NH2]	82.1
C-C	CC(=O)OCNC(=O)[CH]N + isopropyl radical, C[CH]C	74.5

CC(=O)NCC(=O)C=CCl:

bond	radicals formed	enthalpy of homolysis (kcal/mol)
C-H	CC(=O)NCC(=O)[C]=CCl + hydrogen atom, [H]	113.7
N-H	CC(=O)[N]CC(=O)C=CCl + hydrogen atom, [H]	110.6
C-H	CC(=O)NCC(=O)C=[C]Cl + hydrogen atom, [H]	108.4
C-C	CC(=O)NC[C]=O + [CH]=CCl	99.1
C-H	[CH2]C(=O)NCC(=O)C=CCl + hydrogen atom, [H]	98.5
C-N	acetyl radical, C[C]=O + [NH]CC(=O)C=CCl	97.5
C-Cl	[CH]=CC(=O)CNC(C)=O + chlorine atom, [Cl]	94.7
C-N	CC([NH])=O + [CH2]C(=O)C=CCl	90.7
C-C	methyl radical, [CH3] + O=[C]NCC(=O)C=CCl	89.4
C-H	CC(=O)N[CH]C(=O)C=CCl + hydrogen atom, [H]	79.7
C-C	[CH2]NC(C)=O + O=[C]C=CCl	78.8

CS(=O)(=O)c1ccc(C=O)[nH]1:

bond	radicals formed	enthalpy of homolysis (kcal/mol)
C-H	CS(=O)(=O)c1[c]cc(C=O)[nH]1 + hydrogen atom, [H]	120.9
C-H	CS(=O)(=O)c1c[c]c(C=O)[nH]1 + hydrogen atom, [H]	120.0
C-C	CS(=O)(=O)c1cc[c][nH]1 + formyl radical, [CH]=O	107.9
C-H	[CH2]S(=O)(=O)c1ccc(C=O)[nH]1 + hydrogen atom, [H]	103.8
N-H	CS(=O)(=O)C1=CC=C(C=O)[N]1 + hydrogen atom, [H]	100.2
C-H	CS(=O)(=O)c1ccc([C]=O)[nH]1 + hydrogen atom, [H]	92.4
C-S	C[S](=O)=O + O=Cc1cc[c][nH]1	87.5
C-S	methyl radical, [CH3] + O=Cc1ccc([S](=O)=O)[nH]1	72.8

C=CC(SC=CF)c1ccc(OC)cc1:

bond	radicals formed	enthalpy of homolysis (kcal/mol)
C-F	[CH]=CSC(C=C)c1ccc(OC)cc1 + fluorine atom, [F]	122.8
C-H	C=CC(SC=[C]F)c1ccc(OC)cc1 + hydrogen atom, [H]	112.7
C-H	C=CC(SC=CF)c1[c]cc(OC)cc1 + hydrogen atom, [H]	112.7
C-H	C=CC(SC=CF)c1c[c]c(OC)cc1 + hydrogen atom, [H]	112.7
C-H	[CH]=CC(SC=CF)c1ccc(OC)cc1 + hydrogen atom, [H]	111.6
C-H	C=[C]C(SC=CF)c1ccc(OC)cc1 + hydrogen atom, [H]	109.1
C-H	C=CC(S[C]=CF)c1ccc(OC)cc1 + hydrogen atom, [H]	104.4
C-O	C=CC(SC=CF)c1cc[c]cc1 + methoxy radical, C[O]	102.1
C-H	[CH2]Oc1ccc(C(C=C)SC=CF)cc1 + hydrogen atom, [H]	97.8
C-S	C=CC([S])c1ccc(OC)cc1 + [CH]=CF	88.8
C-C	C=C[CH]SC=CF + COc1cc[c]cc1	86.3
C-C	vinyl radical, [CH]=C + COc1ccc([CH]SC=CF)cc1	84.8
C-H	C=C[C](SC=CF)c1ccc(OC)cc1 + hydrogen atom, [H]	77.7
C-O	C=CC(SC=CF)c1ccc([O])cc1 + methyl radical, [CH3]	64.9
C-S	C=C[CH]c1ccc(OC)cc1 + FC=C[S]	43.7

CS(=O)(=O)CC(=O)OCC(N)=O:

bond	radicals formed	enthalpy of homolysis (kcal/mol)
N-H	CS(=O)(=O)CC(=O)OCC([NH])=O + hydrogen atom, [H]	116.7
C-H	[CH2]S(=O)(=O)CC(=O)OCC(N)=O + hydrogen atom, [H]	104.9
C-N	CS(=O)(=O)CC(=O)OC[C]=O + amino radical, [NH2]	103.5
C-O	CS(=O)(=O)C[C]=O + NC(=O)C[O]	102.9
C-H	CS(=O)(=O)[CH]C(=O)OCC(N)=O + hydrogen atom, [H]	101.8
C-C	[CH2]S(C)(=O)=O + NC(=O)CO[C]=O	97.6
C-H	CS(=O)(=O)CC(=O)O[CH]C(N)=O + hydrogen atom, [H]	97.0
C-O	CS(=O)(=O)CC([O])=O + [CH2]C(N)=O	91.0
C-C	[CH2]OC(=O)CS(C)(=O)=O + N[C]=O	89.6
C-S	methyl radical, [CH3] + NC(=O)COC(=O)C[S](=O)=O	75.6
C-S	C[S](=O)=O + [CH2]C(=O)OCC(N)=O	68.9